Calculated electron affinities of radicals (gas phase, 298.15 K, from a machine-learned potential, ±0.5 kcal/mol):

radical: anion, electron affinity (kcal/mol)
[C]#Cc1ccc2ccc(C=O)cc2n1: [C-]#Cc1ccc2ccc(C=O)cc2n1, 87.1
FC1=N[N]C=N1: Fc1nc[n-]n1, 82.7
[O]C(=O)C=CCF: O=C([O-])C=CCF, 84.8
[CH2]S(=O)(=O)C=CCO: [CH2-]S(=O)(=O)C=CCO, 58.5
CS(=O)(=O)C=CC[O]: CS(=O)(=O)C=CC[O-], 61.8